Bonds broken and formed (computed, isolated molecules, 298.15 K, bond dissociation enthalpies in kJ/mol, from a machine-learned potential, ±2 kJ/mol)

CC(=O)NC=CC=C=O + water, O -> CC(=O)NC=CO + ketene, C=C=O: ΔH 32.1 kJ/mol
  broken: C-C in CC(=O)NC=CC=C=O 448.3, O-H in water, O 496.4
  formed: C-O in CC(=O)NC=CO 469.3, C-H in ketene, C=C=O 443.3

CN(C)CCc1ccccc1 + chloromethane, CCl -> Cc1cccc(CCN(C)C)c1 + hydrogen chloride, Cl: ΔH -41.8 kJ/mol
  broken: C-H in CN(C)CCc1ccccc1 470.5, C-Cl in chloromethane, CCl 349.7
  formed: C-C in Cc1cccc(CCN(C)C)c1 430.9, H-Cl in hydrogen chloride, Cl 431.1